# Reaction enthalpies from bond strengths, computed (gas phase, 298.15 K, bond dissociation enthalpies in kJ/mol, ±2 kJ/mol)

c1ccc2snnc2c1 + ClCl → Clc1ccc2snnc2c1 + Cl: ΔH -118 kJ/mol
  broken: C-H in c1ccc2snnc2c1 475, Cl-Cl in ClCl 242
  formed: C-Cl in Clc1ccc2snnc2c1 404, H-Cl in Cl 431

C#CCCc1cccc(Cc2ccccc2)c1 + ClCl → C#CCCc1cccc(CCl)c1 + Clc1ccccc1: ΔH -82 kJ/mol
  broken: C-C in C#CCCc1cccc(Cc2ccccc2)c1 381, Cl-Cl in ClCl 242
  formed: C-Cl in C#CCCc1cccc(CCl)c1 300, C-Cl in Clc1ccccc1 405

CCc1coc([N+](=O)[O-])n1 + [H][H] → Cc1coc([N+](=O)[O-])n1 + C: ΔH -53 kJ/mol
  broken: C-C in CCc1coc([N+](=O)[O-])n1 336, H-H in [H][H] 435
  formed: C-H in Cc1coc([N+](=O)[O-])n1 386, C-H in C 438